# Bond dissociation enthalpy by substituent, computed (gas phase, 298.15 K, ±2 kJ/mol)

substituent: molecule; product; bond dissociation enthalpy (kJ/mol)
methyl: COC(=O)c1ccc(C)o1; COC(=O)c1[c]cc(C)o1 + [H]; 504
dimethoxyphosphoryloxy: COC(=O)c1ccc(OP(=O)(OC)OC)o1; COC(=O)c1[c]cc(OP(=O)(OC)OC)o1 + [H]; 504
methylsulfinyl: COC(=O)c1ccc(S(C)=O)o1; COC(=O)c1[c]cc(S(C)=O)o1 + [H]; 505
dimethylphosphoryl: COC(=O)c1ccc(P(C)(C)=O)o1; COC(=O)c1[c]cc(P(C)(C)=O)o1 + [H]; 505
acetyl: COC(=O)c1ccc(C(C)=O)o1; COC(=O)c1[c]cc(C(C)=O)o1 + [H]; 505
chloro: COC(=O)c1ccc(Cl)o1; COC(=O)c1[c]cc(Cl)o1 + [H]; 506
formyl: COC(=O)c1ccc(C=O)o1; COC(=O)c1[c]cc(C=O)o1 + [H]; 506
azidocarbonyl: COC(=O)c1ccc(C(=O)N=[N+]=[N-])o1; COC(=O)c1[c]cc(C(=O)N=[N+]=[N-])o1 + [H]; 508